## Tautomers (calculated, isolated molecules, 298.15 K, ±0.3 to 1 kcal/mol)

tautomer A: tautomer B; ΔH (A to B) (kcal/mol); ΔG (A to B) (kcal/mol); B at equilibrium (%)
- O=C(O)CC(=O)[N+](=O)[O-]: O=C(O)C=C(O)[N+](=O)[O-]; 2.1; 3.2; <1
- O=C(O)CC(=O)[N+](=O)[O-]: O=C(C=C(O)O)[N+](=O)[O-]; 4.9; 6.0; <1
- CC(C=O)N(C)C: CC(=CO)N(C)C; 3.2; 3.5; <1
- COC1CC(C(N)=O)C1: COC1CC(=C(N)O)C1; 25.1; 25.0; <1
- COC1CC(C(N)=O)C1: COC1CC(C(=N)O)C1; 11.2; 11.8; <1
- N#Cc1ccc(C=NOC(=O)CC(N)=O)cc1: N#Cc1ccc(C=NOC(=O)CC(=N)O)cc1; 13.2; 13.7; <1
- N#Cc1ccc(C=NOC(=O)CC(N)=O)cc1: N#Cc1ccc(C=NOC(O)=CC(=N)O)cc1; 30.3; 30.9; <1
- N#Cc1ccc(C=NOC(=O)CC(N)=O)cc1: N#Cc1ccc(C=NOC(=O)C=C(N)O)cc1; 6.3; 7.2; <1
- N#Cc1ccc(C=NOC(=O)CC(N)=O)cc1: N#Cc1ccc(C=NOC(O)=CC(N)=O)cc1; 7.6; 8.2; <1
- O=C(O)c1cc([N+](=O)[O-])n[nH]1: O=[N+]([O-])C1=CC(=C(O)O)N=N1; 30.2; 30.5; <1
- O=C(O)c1cc([N+](=O)[O-])n[nH]1: O=C(O)C1=CC([N+](=O)[O-])N=N1; 34.8; 34.2; <1
- O=C(O)c1cc([N+](=O)[O-])n[nH]1: O=C(O)c1cc([N+](=O)[O-])[nH]n1; 2.0; 2.1; 3
- O=C(O)c1cc([N+](=O)[O-])n[nH]1: O=C(O)C1C=C([N+](=O)[O-])N=N1; 36.1; 35.6; <1
- FC(F)(F)c1c[nH]c(Cl)n1: FC(F)(F)c1cnc(Cl)[nH]1; 1.7; 1.6; 6
- CCC(=O)c1cccc(C(C)=O)c1: CC=C(O)c1cccc(C(C)=O)c1; 11.1; 10.6; <1
- CCC(=O)c1cccc(C(C)=O)c1: C=C(O)c1cccc(C(=O)CC)c1; 12.2; 12.6; <1
- CCC(=O)c1cccc(C(C)=O)c1: C=C(O)c1cccc(C(O)=CC)c1; 23.6; 23.4; <1
- CS(=O)(=O)c1ccc(C(N)=O)c(NS(=O)(=O)c2ccsc2NN)c1: CS(=O)(=O)C1=CC(=NS(=O)(=O)c2ccsc2NN)C(C(=N)O)C=C1; 52.2; 51.2; <1
- CS(=O)(=O)c1ccc(C(N)=O)c(NS(=O)(=O)c2ccsc2NN)c1: CS(=O)(=O)c1ccc(C(=N)O)c(NS(=O)(=O)C2C=CSC2=NN)c1; 21.0; 21.1; <1
- CS(=O)(=O)c1ccc(C(N)=O)c(NS(=O)(=O)c2ccsc2NN)c1: CS(=O)(=O)c1ccc(C(=N)O)c(NS(=O)(=O)c2ccsc2NN)c1; 19.1; 18.7; <1
- C#Cc1oc(-c2ccccc2)cc1OC(C)=O: C#Cc1oc(-c2ccccc2)cc1OC(=C)O; 24.8; 25.3; <1
- CC(=O)OC(=O)CCC(=O)C(C)(C)C: CC(=O)OC(=O)CC=C(O)C(C)(C)C; 10.6; 11.0; <1
- CC(=O)OC(=O)CCC(=O)C(C)(C)C: C=C(O)OC(O)=CC=C(O)C(C)(C)C; 51.2; 51.3; <1
- CC(=O)OC(=O)CCC(=O)C(C)(C)C: CC(=O)OC(O)=CC=C(O)C(C)(C)C; 23.8; 24.1; <1
- CC(=O)OC(=O)CCC(=O)C(C)(C)C: C=C(O)OC(O)=CCC(=O)C(C)(C)C; 41.4; 42.0; <1
- CCc1nc2ccc(C#N)cc2[nH]1: CCc1nc2cc(C#N)ccc2[nH]1; 0.0; 0.0; 48
- CCc1nc2ccc(C#N)cc2[nH]1: CC=C1Nc2ccc(C#N)cc2N1; 19.9; 18.8; <1
- CC(C)(C)c1nc2ccc(CO)cc2[nH]1: CC(C)(C)c1nc2cc(CO)ccc2[nH]1; -0.3; 0.0; 52